# Bond strengths, computed (gas phase, 298.15 K, machine-learned potential, ±0.02 eV)

## C=Cc1ccsc1

bond,radicals formed,bond dissociation enthalpy (eV)
C-H,C=[C]c1ccsc1 + [H] (hydrogen atom),4.534
C-H,[CH]=Cc1ccsc1 + [H] (hydrogen atom),4.826
C-H,C=Cc1[c]csc1 + [H] (hydrogen atom),4.992
C-H,C=Cc1c[c]sc1 + [H] (hydrogen atom),5.099
C-H,C=Cc1[c]scc1 + [H] (hydrogen atom),5.120
C-C,[CH]=C (vinyl radical) + [c]1ccsc1,5.165

## CC(C=O)=NO

bond,radicals formed,bond dissociation enthalpy (eV)
N-O,CC(=[N])C=O + [OH] (hydroxyl radical),2.816
O-H,CC(C=O)=N[O] + [H] (hydrogen atom),3.623
C-H,[CH2]C(C=O)=NO + [H] (hydrogen atom),3.926
C-C,C[C]=NO + [CH]=O (formyl radical),3.948
C-H,CC([C]=O)=NO + [H] (hydrogen atom),4.036
C-C,[CH3] (methyl radical) + O=C[C]=NO,4.422

## FC(F)c1cnon1

bond,radicals formed,bond dissociation enthalpy (eV)
C-H,F[C](F)c1cnon1 + [H] (hydrogen atom),4.247
C-F,[F] (fluorine atom) + F[CH]c1cnon1,4.734
C-C,F[CH]F + [c]1cnon1,4.785
C-H,FC(F)c1[c]non1 + [H] (hydrogen atom),5.240

## C1CC(C2CC2)N=N1

bond,radicals formed,bond dissociation enthalpy (eV)
C-H,C1C[C](C2CC2)N=N1 + [H] (hydrogen atom),3.486
C-C,[CH]1CCN=N1 + [CH]1CC1,3.694
C-H,[CH]1CC(C2CC2)N=N1 + [H] (hydrogen atom),3.728
C-H,[CH]1CN=NC1C1CC1 + [H] (hydrogen atom),4.278
C-H,C1CC([C]2CC2)N=N1 + [H] (hydrogen atom),4.595
C-H,[CH]1CC1C1CCN=N1 + [H] (hydrogen atom),4.718